Reaction energies (calculated, isolated molecules, 298.15 K, from a machine-learned potential, ±2 kJ/mol)

reaction: ΔH (kJ/mol), Gibbs energy of reaction (kJ/mol), log10 K
CN=C([SiH3])CC#N + chlorine (ClCl) -> N#CCC([SiH3])=NCCl + hydrogen chloride (Cl): -118, -113, 19.8
CN=C([SiH3])CC#N + methane (C) -> acetonitrile (CC#N) + CN=C(C)[SiH3]: 4, -4, 0.7
CN=C([SiH3])CC#N + methane (C) -> CCC#N + CN=C[SiH3]: 25, 17, -3.0
N#CCC(=O)CC(N)=O + methanol (CO) -> COC(O)(CC#N)CC(N)=O: -60, -3, 0.6
N#CCC(=O)CC(N)=O + methylamine (CN) -> CN=C(CC#N)CC(N)=O + water (O): -10, -3, 0.5
N#CCC(=O)CC(N)=O + hydrogen ([H][H]) -> N#CCC(O)CC(N)=O: -86, -46, 8.1
N#CCC(=O)CC(N)=O + water (O) -> NC(=O)CC(=O)CC(N)=O: -86, -36, 6.3
CP(C)C=C[N+](=O)[O-] + water (O) -> CP(C)CC(O)[N+](=O)[O-]: -65, -15, 2.6
CP(C)C=C[N+](=O)[O-] + hydrogen chloride (Cl) -> CP(C)C(Cl)C[N+](=O)[O-]: -60, -14, 2.5
CP(C)C=C[N+](=O)[O-] + hydrogen bromide (Br) -> CP(C)CC(Br)[N+](=O)[O-]: -55, -7, 1.3
CP(C)C=C[N+](=O)[O-] + bromine (BrBr) -> CP(C)C(Br)C(Br)[N+](=O)[O-]: -93, -42, 7.4
CCCC(O)CC1CC1 + hydrogen ([H][H]) -> CCCC(O)CC(C)C: -152, -120, 21.0
CCCC(O)CC1CC1 -> CCC=CCC1CC1 + water (O): 46, -3, 0.5
CCCC(O)CC1CC1 + chlorine (ClCl) -> CC(Cl)CC(O)CC1CC1 + hydrogen chloride (Cl): -135, -132, 23.1
CCCC(O)CC1CC1 -> CCCC=CC1CC1 + water (O): 45, -2, 0.4
C=CCNC=CCF + methane (C) -> C=CCNC=C + CCF: 16, 8, -1.5
C=CCNC=CCF + 1,3-butadiene (C=CC=C) -> C=CCNC1CC=CCC1CF: -147, -84, 14.7
C=CCNC=CCF + hydrogen ([H][H]) -> CCCNC=CCF: -129, -93, 16.3
C=CCNC=CCF + water (O) -> OCCCNC=CCF: -36, 13, -2.2
FC(F)(F)c1cnno1 + chlorine (ClCl) -> FC(F)(F)c1onnc1Cl + hydrogen chloride (Cl): -90, -87, 15.3
FC(F)(F)c1cnno1 + nitric acid (O[N+](=O)[O-]) -> O=[N+]([O-])c1nnoc1C(F)(F)F + water (O): -63, -57, 9.9
FC(F)(F)c1cnno1 + methane (C) -> Cc1cnno1 + fluoroform (FC(F)F): -20, -27, 4.8
COC(=O)OCC1CC1 + chlorine (ClCl) -> COC(=O)OCC1CC1Cl + hydrogen chloride (Cl): -118, -114, 20.1
COC(=O)OCC1CC1 + hydrogen ([H][H]) -> CCCCOC(=O)OC: -151, -120, 21.0
COC(=O)OCC1CC1 + methane (C) -> methylcyclopropane (CC1CC1) + dimethyl carbonate (COC(=O)OC): 24, 17, -2.9
COC(=O)OCC1CC1 + hydrogen ([H][H]) -> COC(=O)OCC(C)C: -159, -126, 22.1
O=C1OCC1Cl + water (O) -> O=C1OCC1O + hydrogen chloride (Cl): 13, 14, -2.5
O=C1OCC1Cl + chlorine (ClCl) -> O=C1OC(Cl)C1Cl + hydrogen chloride (Cl): -120, -119, 20.8
O=C1OCC1Cl -> O=C1C=CO1 + hydrogen chloride (Cl): 99, 54, -9.5
O=C1OCC1Cl + chlorine (ClCl) -> O=C1OCC1(Cl)Cl + hydrogen chloride (Cl): -103, -100, 17.5
CCCC(CN)CC=O + methane (C) -> CCCC(C)CC=O + methylamine (CN): 18, 11, -1.9
CCCC(CN)CC=O + hydroxylamine (NO) -> CCCC(CN)CC=NO + water (O): -56, -45, 7.9
CCCC(CN)CC=O + chlorine (ClCl) -> CCCC(CN)C(Cl)C=O + hydrogen chloride (Cl): -120, -113, 19.9
CCCC(CN)CC=O + water (O) -> CCCC(CN)CC(O)O: -37, 21, -3.6
CCCCCSC + methane (C) -> pentane (CCCCC) + dimethyl sulfide (CSC): 14, 9, -1.6
CCCCCSC + chlorine (ClCl) -> CCC(Cl)CCSC + hydrogen chloride (Cl): -137, -132, 23.0
CCCCCSC + methane (C) -> ethane (CC) + CCCCSC: 11, 8, -1.4
CCCCCSC + hydrogen peroxide (OO) -> CCCCCS(C)=O + water (O): -222, -215, 37.7
CC(C)C1CCO1 + chlorine (ClCl) -> CC(C)C1(Cl)CCO1 + hydrogen chloride (Cl): -149, -145, 25.3
CC(C)C1CCO1 + methane (C) -> ethane (CC) + CCC1CCO1: 20, 15, -2.6
CC(C)C1CCO1 + methane (C) -> CC1CCO1 + propane (CCC): 21, 13, -2.3
CC(C)C1CCO1 + chlorine (ClCl) -> CC(C)C1OCC1Cl + hydrogen chloride (Cl): -127, -125, 21.8
CC(CC=O)CCC=O + hydrogen peroxide (OO) -> CC(CC=O)CCC(=O)O + water (O): -371, -364, 63.8
CC(CC=O)CCC=O + water (O) -> CC(CC=O)CCC(O)O: -28, 22, -3.9
CC(CC=O)CCC=O + hydrogen cyanide (C#N) -> CC(CCC=O)CC(O)C#N: -53, -3, 0.5
CC(CC=O)CCC=O + chlorine (ClCl) -> CC(CC=O)C(Cl)CC=O + hydrogen chloride (Cl): -125, -125, 22.0